**Calculated geometry and vibrations of C#C[C@H]1CCC[C@@H]1/C(=N/c1cncnc1O)SC, C13H15N3OS (gas phase, Å, at the energy minimum)**

Vibrational wavenumbers, cm⁻¹: 16, 30, 44, 48, 66, 95, 131, 149, 160, 182, 208, 223, 229, 287, 301, 340, 364, 416, 450, 488, 506, 518, 526, 559, 580, 605, 607, 641, 645, 650, 658, 723, 748, 797, 820, 864, 876, 906, 923, 938, 942, 959, 980, 990, 997, 1026, 1049, 1073, 1091, 1125, 1129, 1167, 1176, 1194, 1243, 1259, 1270, 1300, 1312, 1327, 1332, 1341, 1351, 1358, 1362, 1372, 1392, 1436, 1484, 1484, 1496, 1496, 1502, 1511, 1612, 1641, 1658, 2167, 3044, 3052, 3053, 3055, 3060, 3111, 3118, 3121, 3131, 3146, 3165, 3182, 3200, 3460, 3776
Zero-point energy: 165.3 kcal/mol
Entropy at 298.15 K (vibrations below 60 cm^-1 counted as 60): 560.5 J/(mol K)
Rotational constants (GHz): 0.658, 0.256, 0.235

33
C13H15N3OS
H -1.1263 1.5182 5.7461
C -0.8540 1.0853 4.7938
C 0.6178 0.1257 0.2539
N -1.7020 1.3049 3.7820
C -0.5980 1.5210 -3.7544
C 1.8933 2.3323 -0.9804
H 1.2498 2.2567 -1.8514
C 0.7675 -0.5095 -1.1049
H -0.9486 -2.6838 -0.4863
H 2.1407 3.3774 -0.8070
H -1.9342 -1.9155 -2.6362
H 2.8145 1.7749 -1.1249
C 1.0303 -2.0296 -1.0305
H -0.6120 2.2651 -4.5116
H 1.5548 -0.0155 -1.6666
C -0.8742 -1.7701 -2.4370
C -1.3727 0.7849 2.6159
H 1.4171 -2.3225 -0.0582
C -0.5977 0.6777 -2.8912
N 0.0894 -0.5652 1.1901
C -0.3047 -2.6904 -1.3664
O -2.1980 0.9732 1.5748
C 0.5833 -0.1300 3.5492
H 1.4959 -0.7084 3.4836
H -0.3312 -1.8985 -3.3754
N 0.2735 0.3936 4.7445
C -0.1991 0.0407 2.4215
H -2.9310 1.5040 1.9089
C -0.5951 -0.3663 -1.8736
H -0.1927 -3.7187 -1.7053
S 1.0426 1.8155 0.5235
H -1.3675 -0.1343 -1.1368
H 1.7685 -2.2924 -1.7895